Relaxed molecules, calculated positions (nm). Atoms in the order of the SMILES, hydrogens last

22
C9H9NO2S
C -0.1623 -0.0798 -0.2651
C -0.0354 -0.0177 -0.2126
O 0.0743 -0.0664 -0.2338
N -0.0525 0.0951 -0.1384
C 0.0568 0.1592 -0.0682
C 0.0413 0.1509 0.0820
C 0.0196 0.2636 0.1477
O 0.0009 0.3638 0.2033
C 0.0507 0.0223 0.1507
C 0.0944 -0.0961 0.0971
C 0.0913 -0.2028 0.1912
C 0.0456 -0.1643 0.3138
S 0.0043 0.0022 0.3157
H -0.1877 -0.1645 -0.2015
H -0.2461 -0.0103 -0.2661
H -0.1442 -0.1170 -0.3654
H -0.1461 0.1248 -0.1176
H 0.0650 0.2635 -0.0987
H 0.1475 0.1078 -0.0996
H 0.1267 -0.1066 -0.0055
H 0.1222 -0.3036 0.1684
H 0.0337 -0.2238 0.4027

SMILES: CC(=O)NCC(=C=O)c1cccs1

---

34
C14H18O2
C -0.1162 0.5500 -0.1207
O -0.0683 0.4340 -0.1856
C -0.0486 0.3239 -0.1080
C -0.0010 0.2105 -0.1740
C 0.0220 0.0933 -0.1041
C -0.0024 0.0856 0.0338
C 0.0225 -0.0366 0.1123
C -0.0095 -0.1629 0.0800
C -0.0907 -0.2012 -0.0408
C -0.0179 -0.2916 -0.1388
O 0.0949 -0.2213 -0.1898
C 0.0286 -0.2776 0.1669
C 0.1596 -0.3489 0.1420
C 0.1389 -0.2699 0.2681
C -0.0471 0.2006 0.0984
C -0.0712 0.3192 0.0292
H -0.2132 0.5320 -0.0738
H -0.0457 0.5850 -0.0451
H -0.1268 0.6255 -0.1979
H 0.0184 0.2169 -0.2801
H 0.0614 0.0070 -0.1559
H 0.0704 -0.0203 0.2083
H -0.1784 -0.2569 -0.0061
H -0.1270 -0.1129 -0.0928
H 0.0140 -0.3831 -0.0885
H -0.0860 -0.3185 -0.2200
H 0.1411 -0.2786 -0.2511
H -0.0539 -0.3430 0.1928
H 0.1614 -0.4567 0.1483
H 0.2238 -0.3054 0.0668
H 0.1932 -0.1772 0.2778
H 0.1253 -0.3244 0.3603
H -0.0647 0.1979 0.2051
H -0.1069 0.4056 0.0832

SMILES: COc1ccc(/C=C(\CCO)C2CC2)cc1

---

25
C7H16N2
C 0.1294 0.2105 0.1434
N 0.1719 0.0735 0.1595
C 0.0953 -0.0243 0.1304
N 0.1489 -0.1522 0.1404
C -0.0473 -0.0207 0.0806
C -0.0660 -0.0294 -0.0724
C 0.0117 0.0816 -0.1428
C -0.2151 -0.0127 -0.1010
C -0.0201 -0.1648 -0.1261
H 0.1829 0.2555 0.0597
H 0.0224 0.2248 0.1260
H 0.1571 0.2661 0.2329
H 0.0842 -0.2253 0.1645
H 0.2351 -0.1546 0.1923
H -0.0950 0.0706 0.1160
H -0.1018 -0.1039 0.1262
H -0.0228 0.1801 -0.1111
H 0.1185 0.0744 -0.1218
H -0.0023 0.0742 -0.2507
H -0.2343 -0.0181 -0.2082
H -0.2514 0.0836 -0.0649
H -0.2732 -0.0913 -0.0524
H -0.0411 -0.1712 -0.2330
H 0.0865 -0.1799 -0.1107
H -0.0734 -0.2463 -0.0767

SMILES: C/N=C(/N)CC(C)(C)C

---

17
C8H7BrS
Br 0.4020 0.2702 -0.0530
C 0.3288 0.1006 -0.0855
C 0.2039 0.0680 -0.0504
C 0.1510 -0.0640 -0.0776
C 0.0278 -0.1114 -0.0494
C -0.0863 -0.0488 0.0144
C -0.2063 -0.1129 0.0359
C -0.3033 -0.0320 0.1001
C -0.2562 0.0934 0.1269
S -0.0945 0.1130 0.0743
H 0.3969 0.0328 -0.1348
H 0.1427 0.1423 -0.0013
H 0.2191 -0.1324 -0.1267
H 0.0079 -0.2140 -0.0784
H -0.2229 -0.2153 0.0059
H -0.4029 -0.0648 0.1251
H -0.3076 0.1752 0.1744

SMILES: Br/C=C/C=C\c1cccs1

---

22
C6H12FO2P
C -0.0215 -0.1137 -0.2958
P -0.0703 -0.0009 -0.1598
C 0.0149 0.1521 -0.2139
C 0.0536 -0.0580 -0.0330
C 0.0390 0.0231 0.0917
O 0.1199 0.1087 0.1224
C -0.0825 -0.0016 0.1790
C -0.0393 -0.0297 0.3222
O 0.0291 0.0727 0.3808
F 0.0404 -0.1445 0.3174
H 0.0859 -0.1112 -0.3144
H -0.0515 -0.2156 -0.2717
H -0.0739 -0.0840 -0.3867
H 0.1177 0.1325 -0.2448
H -0.0398 0.1959 -0.2973
H 0.0160 0.2243 -0.1324
H 0.1552 -0.0488 -0.0712
H 0.0307 -0.1625 -0.0111
H -0.1419 -0.0845 0.1413
H -0.1443 0.0882 0.1785
H -0.1240 -0.0546 0.3858
H 0.0864 0.1121 0.3134

SMILES: CP(C)CC(=O)C[C@H](O)F

---

25
C11H12OS
C 0.2787 -0.0984 -0.3166
S 0.3194 -0.1544 -0.1502
C 0.1794 -0.2653 -0.1218
C 0.0509 -0.1859 -0.1264
O -0.0251 -0.1969 -0.2208
C 0.0272 -0.0925 -0.0142
C -0.0848 -0.0186 -0.0101
C -0.1232 0.0770 0.0933
C -0.2468 0.1414 0.0823
C -0.2881 0.2337 0.1776
C -0.2060 0.2632 0.2857
C -0.0825 0.1998 0.2979
C -0.0414 0.1077 0.2028
H 0.3584 -0.0310 -0.3467
H 0.1838 -0.0452 -0.3182
H 0.2746 -0.1826 -0.3853
H 0.1954 -0.3083 -0.0231
H 0.1767 -0.3439 -0.1970
H 0.1029 -0.0870 0.0628
H -0.1543 -0.0313 -0.0924
H -0.3106 0.1184 -0.0021
H -0.3840 0.2825 0.1673
H -0.2376 0.3350 0.3600
H -0.0181 0.2226 0.3817
H 0.0551 0.0601 0.2132

SMILES: CSCC(=O)/C=C/c1ccccc1

---

30
C15H13ClO
Cl 0.4257 0.3440 0.1919
C 0.3447 0.2040 0.1300
C 0.3632 0.1672 -0.0024
C 0.2979 0.0543 -0.0508
C 0.2151 -0.0220 0.0310
C 0.1450 -0.1445 -0.0215
C -0.0058 -0.1367 -0.0140
C -0.0805 -0.2470 0.0266
C -0.2195 -0.2407 0.0311
C -0.2855 -0.1243 -0.0052
C -0.2120 -0.0131 -0.0462
C -0.2799 0.1120 -0.0881
C -0.3897 0.1106 -0.1853
O -0.4154 0.1293 -0.0462
C -0.0731 -0.0198 -0.0494
C 0.1978 0.0179 0.1637
C 0.2621 0.1301 0.2140
H 0.4276 0.2260 -0.0661
H 0.3123 0.0251 -0.1541
H 0.1751 -0.1606 -0.1252
H 0.1781 -0.2323 0.0344
H -0.0295 -0.3380 0.0556
H -0.2760 -0.3267 0.0642
H -0.3933 -0.1175 0.0000
H -0.2199 0.2020 -0.0816
H -0.4216 0.0150 -0.2251
H -0.4077 0.1974 -0.2475
H -0.0162 0.0677 -0.0787
H 0.1326 -0.0394 0.2284
H 0.2489 0.1605 0.3167

SMILES: Clc1ccc(Cc2cccc([C@H]3CO3)c2)cc1

---

22
C8H9F5
F 0.0576 -0.1616 0.2657
C 0.0989 -0.0861 0.1601
F 0.1091 0.0417 0.2048
C -0.0040 -0.0984 0.0486
C -0.1400 -0.0563 0.0975
C -0.2052 0.0507 0.0519
C -0.1504 0.1448 -0.0512
C -0.0007 0.1253 -0.0722
C 0.0303 -0.0239 -0.0814
C 0.1711 -0.0482 -0.1298
F 0.2633 0.0157 -0.0564
F 0.1866 -0.0068 -0.2561
F 0.2028 -0.1786 -0.1271
H 0.1985 -0.1200 0.1324
H -0.0067 -0.2054 0.0266
H -0.1852 -0.1185 0.1735
H -0.3042 0.0716 0.0906
H -0.2037 0.1296 -0.1455
H -0.1707 0.2476 -0.0211
H 0.0544 0.1687 0.0111
H 0.0314 0.1756 -0.1633
H -0.0332 -0.0673 -0.1591

SMILES: FC(F)[C@H]1C=CCC[C@H]1C(F)(F)F